Bonds broken and formed (calculated, gas phase, 298.15 K, bond dissociation enthalpies in kcal/mol, ±0.6 kcal/mol)

CC(=O)OC1CC([N+](=O)[O-])OC1=O + Cl → CCl + O=COC1CC([N+](=O)[O-])OC1=O; broken C-C in CC(=O)OC1CC([N+](=O)[O-])OC1=O 97.4, Cl-H in Cl 103.0; formed C-Cl in CCl 83.6, C-H in O=COC1CC([N+](=O)[O-])OC1=O 101.0; ΔH 200.4 - 184.6 = 15.8 kcal/mol